**Tautomeric equilibria, calculated (gas phase, 298.15 K, ±0.4 to 1 kcal/mol)**

| tautomer A | tautomer B | ΔH (A to B) (kcal/mol) | ΔG (A to B) (kcal/mol) | B at equilibrium (%) |
| --- | --- | --- | --- | --- |
| CC(=O)CC(C)C(C)C | C=C(O)CC(C)C(C)C | 11.4 | 12.3 | <1 |
| CC(=O)CC(C)C(C)C | CC(O)=CC(C)C(C)C | 10.4 | 10.9 | <1 |
| O=C(c1c(F)cnc(Br)c1C(F)F)C(COB(O)O)C(O)C(F)F | OB(O)OCC(=C(O)c1c(F)cnc(Br)c1C(F)F)C(O)C(F)F | 8.8 | 8.4 | <1 |
| CC#CC(=N)CCN | CC#CC(N)=CCN | 2.0 | 1.9 | 4 |
| Oc1nc(C(F)F)no1 | O=c1[nH]c(C(F)F)no1 | -7.7 | -7.9 | >99 |
| Oc1nc(C(F)F)no1 | O=c1nc(C(F)F)[nH]o1 | 5.9 | 5.9 | <1 |
| CC(=O)c1ccc(Cl)s1 | C=C(O)c1ccc(Cl)s1 | 13.2 | 13.7 | <1 |
| O=[N+]([O-])c1ccc(-c2ccn[nH]2)cc1 | O=[N+]([O-])c1ccc(-c2cc[nH]n2)cc1 | -2.0 | -1.9 | 96 |
| CC(=O)Nc1cc(C)nc(Cc2ccccc2)c1 | C=C1C=C(N=C(C)O)C=C(Cc2ccccc2)N1 | 32.3 | 33.7 | <1 |
| CC(=O)Nc1cc(C)nc(Cc2ccccc2)c1 | C=C1C=C(NC(C)=O)C=C(Cc2ccccc2)N1 | 22.6 | 23.2 | <1 |
| CC(=O)Nc1cc(C)nc(Cc2ccccc2)c1 | CC1=CC(N=C(C)O)=CC(=Cc2ccccc2)N1 | 27.6 | 28.5 | <1 |
| CC(=O)Nc1cc(C)nc(Cc2ccccc2)c1 | CC(=O)N=c1cc(C)[nH]c(Cc2ccccc2)c1 | 15.2 | 15.9 | <1 |